# Bond dissociation enthalpies, computed (isolated molecules, 298.15 K, from a machine-learned potential, ±3 kJ/mol)

## NC(Cc1ccc([N+](=O)[O-])cc1)c1cccs1

bond: radicals formed, bond dissociation enthalpy (kJ/mol)
- C-C: N[CH]c1cccs1 + [CH2]c1ccc([N+](=O)[O-])cc1, 245.8
- C-N: [NH2] + O=[N+]([O-])c1ccc(C[CH]c2cccs2)cc1, 306.6
- C-N: NC(Cc1cc[c]cc1)c1cccs1 + O=[N+][O-], 311.3
- C-H: N[C](Cc1ccc([N+](=O)[O-])cc1)c1cccs1 + [H], 333.4
- C-H: NC([CH]c1ccc([N+](=O)[O-])cc1)c1cccs1 + [H], 375.9
- N-H: [NH]C(Cc1ccc([N+](=O)[O-])cc1)c1cccs1 + [H], 426.3
- C-C: N[CH]Cc1ccc([N+](=O)[O-])cc1 + [c]1cccs1, 426.7
- C-C: [CH2]C(N)c1cccs1 + O=[N+]([O-])c1cc[c]cc1, 444.6
- C-H: NC(Cc1[c]cc([N+](=O)[O-])cc1)c1cccs1 + [H], 473.4
- C-H: NC(Cc1c[c]c([N+](=O)[O-])cc1)c1cccs1 + [H], 482.8
- C-H: NC(Cc1ccc([N+](=O)[O-])cc1)c1c[c]cs1 + [H], 483.4
- C-H: NC(Cc1ccc([N+](=O)[O-])cc1)c1[c]ccs1 + [H], 483.8
- C-H: NC(Cc1ccc([N+](=O)[O-])cc1)c1cc[c]s1 + [H], 491.2

## NC(Cc1ccccc1)C[N+](=O)[O-]

- C-N: [CH2]C(N)Cc1ccccc1 + O=[N+][O-], 262.0
- C-C: N[CH]C[N+](=O)[O-] + [CH2]c1ccccc1, 288.1
- C-C: N[CH]Cc1ccccc1 + [CH2][N+](=O)[O-], 352.6
- C-N: [NH2] + O=[N+]([O-])C[CH]Cc1ccccc1, 361.9
- C-H: NC([CH]c1ccccc1)C[N+](=O)[O-] + [H], 373.2
- C-H: N[C](Cc1ccccc1)C[N+](=O)[O-] + [H], 374.3
- C-H: NC([CH][N+](=O)[O-])Cc1ccccc1 + [H], 405.5
- N-H: [NH]C(Cc1ccccc1)C[N+](=O)[O-] + [H], 428.5
- C-C: [CH2]C(N)C[N+](=O)[O-] + [c]1ccccc1, 438.7
- C-H: NC(Cc1c[c]ccc1)C[N+](=O)[O-] + [H], 471.0
- C-H: NC(Cc1[c]cccc1)C[N+](=O)[O-] + [H], 471.9
- C-H: NC(Cc1cc[c]cc1)C[N+](=O)[O-] + [H], 472.4

## NC(Cc1ccccc1)c1ccc([N+](=O)[O-])cc1

- C-C: N[CH]c1ccc([N+](=O)[O-])cc1 + [CH2]c1ccccc1, 243.5
- C-N: NC(Cc1ccccc1)c1cc[c]cc1 + O=[N+][O-], 311.1
- C-N: [NH2] + O=[N+]([O-])c1ccc([CH]Cc2ccccc2)cc1, 316.5
- C-H: N[C](Cc1ccccc1)c1ccc([N+](=O)[O-])cc1 + [H], 331.2
- C-H: NC([CH]c1ccccc1)c1ccc([N+](=O)[O-])cc1 + [H], 377.7
- C-C: N[CH]Cc1ccccc1 + O=[N+]([O-])c1cc[c]cc1, 409.6
- N-H: [NH]C(Cc1ccccc1)c1ccc([N+](=O)[O-])cc1 + [H], 425.2
- C-C: [CH2]C(N)c1ccc([N+](=O)[O-])cc1 + [c]1ccccc1, 438.9
- C-H: NC(Cc1[c]cccc1)c1ccc([N+](=O)[O-])cc1 + [H], 470.3
- C-H: NC(Cc1c[c]ccc1)c1ccc([N+](=O)[O-])cc1 + [H], 471.3
- C-H: NC(Cc1cc[c]cc1)c1ccc([N+](=O)[O-])cc1 + [H], 472.8
- C-H: NC(Cc1ccccc1)c1[c]cc([N+](=O)[O-])cc1 + [H], 473.8
- C-H: NC(Cc1ccccc1)c1c[c]c([N+](=O)[O-])cc1 + [H], 481.7

## NC(Cc1cccs1)OC(F)(F)F

- C-C: N[CH]OC(F)(F)F + [CH2]c1cccs1, 320.9
- C-H: NC([CH]c1cccs1)OC(F)(F)F + [H], 367.9
- C-N: [NH2] + FC(F)(F)O[CH]Cc1cccs1, 391.8
- C-H: N[C](Cc1cccs1)OC(F)(F)F + [H], 404.1
- C-O: N[CH]Cc1cccs1 + [O]C(F)(F)F, 412.7
- N-H: [NH]C(Cc1cccs1)OC(F)(F)F + [H], 440.3
- C-O: NC([O])Cc1cccs1 + F[C](F)F, 443.3
- C-C: [CH2]C(N)OC(F)(F)F + [c]1cccs1, 459.0
- C-H: NC(Cc1[c]ccs1)OC(F)(F)F + [H], 483.5
- C-H: NC(Cc1c[c]cs1)OC(F)(F)F + [H], 483.6
- C-H: NC(Cc1cc[c]s1)OC(F)(F)F + [H], 492.3
- C-F: NC(Cc1cccs1)O[C](F)F + [F], 536.4